Distorted molecules: calculated positions (Å) and forces (eV/Å, ±0.009); atoms in the order of the SMILES, hydrogens last

OCCc1cccc(/C=C/OC(F)(F)F)c1

Energy above the relaxed shape: 0.552 eV

atom x y z Fx Fy Fz
O1 -3.286 0.236 -0.641 -1.354 -1.205 -1.881
C2 -3.012 0.014 -2.049 0.909 0.738 1.130
C3 -1.680 -0.706 -2.230 -0.632 -2.258 0.491
C4 -0.538 0.053 -1.682 1.664 1.135 0.555
C5 0.095 1.017 -2.503 0.145 0.195 0.612
C6 1.120 1.830 -2.000 0.000 0.049 0.231
C7 1.526 1.683 -0.653 0.617 0.815 -1.793
C8 0.970 0.709 0.136 -0.089 -0.185 1.219
C9 1.456 0.564 1.521 0.547 2.917 -2.735
C10 1.234 -0.451 2.243 -0.811 -4.664 3.535
O11 1.741 -0.492 3.574 -0.291 -0.236 -1.011
C12 1.799 -1.727 4.134 -0.604 1.605 1.611
F13 2.287 -1.530 5.355 -0.160 -0.086 0.193
F14 2.589 -2.558 3.542 0.583 -0.972 -1.197
F15 0.587 -2.291 4.265 0.274 0.028 -0.327
C16 -0.054 -0.083 -0.345 -1.545 -0.854 -1.916
H17 -2.614 0.793 -0.334 1.420 1.208 0.758
H18 -3.801 -0.568 -2.435 -0.956 -0.788 -0.232
H19 -3.002 0.945 -2.626 0.029 0.127 0.300
H20 -1.552 -0.955 -3.300 0.096 0.261 0.428
H21 -1.748 -1.713 -1.682 -0.011 1.314 -0.729
H22 -0.237 1.156 -3.524 -0.005 -0.081 -0.012
H23 1.599 2.589 -2.650 -0.376 -0.633 0.561
H24 2.358 2.292 -0.296 -0.343 -0.149 0.072
H25 2.064 1.369 1.891 0.160 0.152 0.232
H26 0.665 -1.386 2.023 0.478 1.159 -0.204
H27 -0.533 -0.875 0.237 0.255 0.408 0.105

COC/C(O)=C/[N+](=O)[O-]

Energy above the relaxed shape: 0.821 eV

atom x y z Fx Fy Fz
C1 -0.543 -1.610 -2.181 -0.242 -2.556 -0.784
O2 -0.086 -1.101 -0.977 1.014 0.738 0.161
C3 -0.704 0.111 -0.714 -0.293 0.537 1.259
C4 -0.099 0.796 0.490 0.563 -3.149 0.104
O5 -0.790 1.836 0.845 0.741 1.796 2.141
C6 0.918 0.164 1.169 -2.330 3.873 0.811
N7 1.384 0.834 2.379 4.264 -4.480 -1.190
O8 0.999 1.849 2.819 -3.758 4.532 0.550
O9 2.380 0.338 2.915 0.026 -1.297 -0.406
H10 -0.488 -0.934 -3.060 0.186 -0.219 0.657
H11 -1.585 -1.914 -1.999 -0.027 0.122 -0.585
H12 0.023 -2.592 -2.381 -0.672 1.681 0.155
H13 -1.781 -0.032 -0.489 0.335 0.127 -0.181
H14 -0.603 0.838 -1.499 -0.082 0.162 -0.907
H15 -0.356 2.165 1.724 -0.749 -0.398 -1.536
H16 1.330 -0.730 0.872 1.024 -1.469 -0.248